# Computed geometry of C=CCN(C)C(=O)CC(C)(C)C, C10H19NO (isolated molecules, Å, at the energy minimum)

31
C=CCN(C)C(=O)CC(C)(C)C C10H19NO
H 2.216 1.220 1.993
H -2.093 -0.461 -1.393
C -1.101 0.050 2.877
H -0.151 -1.478 -0.027
C -0.394 1.216 0.011
H 1.914 -0.471 -2.983
N 0.300 1.121 1.183
H -0.035 -0.175 4.680
H -1.273 -1.494 4.303
C -0.784 -0.576 4.009
H 1.395 1.097 -1.221
H 0.177 -2.509 -1.418
H 1.562 -0.418 1.848
H 0.592 0.256 -3.903
H -1.208 2.079 2.222
C -1.463 -0.541 -2.275
H 0.659 -1.494 -3.686
C 0.018 -0.417 -1.922
H -1.856 -0.358 2.215
H 0.239 1.687 3.177
C -0.454 1.321 2.418
H 2.129 0.437 0.415
C 0.403 -1.543 -0.965
H -0.055 1.732 -1.982
H 1.470 -1.526 -0.735
C 0.847 -0.537 -3.198
O -1.582 1.517 0.014
C 1.621 0.558 1.362
H -1.646 -1.504 -2.754
C 0.317 0.965 -1.302
H -1.763 0.247 -2.966

Rotational constants (GHz): 1.585, 0.525, 0.514